**Calculated proton affinities (gas phase, 298.15 K, ±1.9 kJ/mol)**

CC(=O)C(F)Cl

ion formed	atom	proton affinity (kJ/mol)
CC(=[OH+])C(F)Cl	O	765.1

N#CC1CCC(Cl)N1

ion formed	atom	proton affinity (kJ/mol)
N#CC1CCC(Cl)[NH2+]1	N	839.5
[NH+]#CC1CCC(Cl)N1	N	792.6

COc1cccc(C(=O)NCO)c1

ion formed	atom	proton affinity (kJ/mol)
COc1cccc(C(=[OH+])NCO)c1	O	900.1
C[OH+]c1cccc(C(=O)NCO)c1	O	773.2